One bond to hydrogen stretched or pressed, calculated positions (Å) and forces (eV/Å, ±0.009). Atoms in the order of the SMILES, hydrogens last

molecule                      bond    relaxed length (Å)  length (Å)  force on H, away from its neighbour (eV/Å)  energy above the relaxed shape (eV)
C[C@H](CCN(C)C)N[N+](=O)[O-]  C3–H17  1.090               1.418       -4.429                                      0.982

C[C@H](CCN(C)C)N[N+](=O)[O-]

Positions:
C1 0.267 1.585 -2.561
C2 -0.149 0.524 -1.558
C3 -0.678 1.159 -0.273
C4 -1.143 0.161 0.780
N5 -0.034 -0.536 1.440
C6 -0.512 -1.747 2.089
C7 0.621 0.322 2.416
N8 0.981 -0.332 -1.190
N9 1.246 -1.396 -2.013
O10 1.906 -2.303 -1.525
O11 0.837 -1.348 -3.164
H12 0.664 1.128 -3.462
H13 -0.593 2.200 -2.831
H14 1.031 2.229 -2.125
H15 -0.933 -0.101 -1.996
H16 0.083 1.826 0.138
H17 -1.776 1.980 -0.634
H18 -1.774 0.665 1.527
H19 -1.764 -0.595 0.295
H20 -0.944 -2.416 1.347
H21 -1.273 -1.530 2.853
H22 0.322 -2.256 2.567
H23 1.026 1.209 1.936
H24 -0.074 0.641 3.207
H25 1.445 -0.219 2.875
H26 0.965 -0.661 -0.220

Forces:
C1 0.011 0.039 -0.025
C2 -0.316 0.189 -0.113
C3 -2.733 1.998 -0.909
C4 -0.290 0.112 -0.017
N5 0.051 0.067 -0.067
C6 -0.035 -0.023 0.007
C7 0.000 0.003 0.038
N8 0.028 0.027 0.078
N9 -0.003 -0.045 -0.074
O10 -0.024 0.044 -0.006
O11 0.014 -0.003 0.056
H12 0.013 -0.013 0.003
H13 0.024 -0.025 0.016
H14 -0.011 -0.009 -0.009
H15 0.014 0.001 0.000
H16 -0.234 0.174 -0.074
H17 3.442 -2.548 1.130
H18 0.015 -0.011 -0.019
H19 -0.002 0.009 0.000
H20 0.002 0.003 0.007
H21 0.014 -0.003 -0.015
H22 -0.001 0.010 -0.009
H23 0.006 0.021 -0.009
H24 0.005 -0.008 -0.008
H25 0.000 0.001 -0.001
H26 0.010 -0.011 0.017